Bond dissociation enthalpy by substituent (calculated, gas phase, 298.15 K, machine-learned potential, ±2 kJ/mol):

substituent: molecule; product; bond dissociation enthalpy (kJ/mol)
- 4-chlorophenyl: C=CC(OC(=O)CCCO)c1ccc(Cl)cc1; C=C[CH]c1ccc(Cl)cc1 + [O]C(=O)CCCO; 286.8
- H: C=CCOC(=O)CCCO; [CH2]C=C + [O]C(=O)CCCO; 311.8
- 2-oxopropyl: C=CC(CC(C)=O)OC(=O)CCCO; C=C[CH]CC(C)=O + [O]C(=O)CCCO; 316.3
- cyclopropyl: C=CC(OC(=O)CCCO)C1CC1; C=C[CH]C1CC1 + [O]C(=O)CCCO; 314.2
- formyl: C=CC(C=O)OC(=O)CCCO; C=C[CH]C=O + [O]C(=O)CCCO; 288.7

- carboxy: CCCCCC(=O)O; [CH3] + [CH2]CCCC(=O)O; 373.7
- H: pentane (CCCCC); [CH3] + [CH2]CCC; 373.6
- methylthio: CCCCCSC; [CH3] + [CH2]CCCSC; 374.2
- nitro: CCCCC[N+](=O)[O-]; [CH3] + [CH2]CCC[N+](=O)[O-]; 375.1
- isopropyl: CCCCCC(C)C; [CH3] + [CH2]CCCC(C)C; 373.8